Vibrations, computed (isolated molecules, harmonic)

**OCC[C@@H](O)[C@@H](O)c1ccco1, C8H12O4**

Harmonic vibrations (cm^-1): 44, 64, 87, 126, 171, 216, 223, 253, 268, 318, 375, 411, 452, 464, 539, 584, 608, 617, 654, 738, 776, 830, 852, 883, 898, 911, 954, 984, 1015, 1021, 1090, 1097, 1101, 1125, 1142, 1174, 1209, 1236, 1240, 1252, 1291, 1293, 1303, 1324, 1384, 1402, 1412, 1429, 1452, 1469, 1475, 1531, 1559, 1653, 3003, 3018, 3036, 3061, 3086, 3112, 3262, 3284, 3294, 3749, 3807, 3862
Zero-point energy: 125.2 kcal/mol
Entropy at 298.15 K (vibrations below 60 cm^-1 counted as 60): 446.8 J/(mol K)
Rotational constants (GHz): 2.053, 0.561, 0.481

**OCC[C@@H](O)[C@H](O)c1ccco1, C8H12O4**

Harmonic vibrations (cm^-1): 40, 54, 67, 93, 173, 184, 218, 274, 287, 327, 363, 415, 437, 459, 501, 522, 556, 611, 688, 754, 792, 831, 847, 885, 898, 923, 964, 968, 1022, 1043, 1082, 1096, 1110, 1114, 1134, 1173, 1202, 1229, 1242, 1256, 1270, 1315, 1346, 1358, 1374, 1396, 1416, 1440, 1445, 1466, 1473, 1521, 1544, 1636, 2988, 2997, 3034, 3043, 3094, 3097, 3261, 3272, 3293, 3790, 3811, 3845
Zero-point energy: 124.9 kcal/mol
Entropy at 298.15 K (vibrations below 60 cm^-1 counted as 60): 454.7 J/(mol K)
Rotational constants (GHz): 1.632, 0.551, 0.454

**OCC[C@@H](O)CO, C4H10O3**

Harmonic vibrations (cm^-1): 76, 138, 239, 247, 267, 343, 350, 417, 479, 522, 718, 742, 771, 869, 912, 994, 1017, 1043, 1104, 1125, 1140, 1209, 1234, 1262, 1286, 1331, 1382, 1396, 1409, 1443, 1454, 1468, 1481, 1506, 1528, 3031, 3035, 3037, 3048, 3083, 3092, 3108, 3674, 3754, 3853
Zero-point energy: 93.8 kcal/mol
Entropy at 298.15 K (vibrations below 60 cm^-1 counted as 60): 359.4 J/(mol K)
Rotational constants (GHz): 3.235, 2.331, 1.734

**OCCC[C@@H](O)[C@@H](O)B(O)O, C5H13BO5**

Harmonic vibrations (cm^-1): 36, 52, 58, 96, 109, 135, 185, 239, 250, 275, 291, 296, 340, 414, 437, 479, 489, 530, 557, 618, 679, 720, 763, 834, 890, 910, 920, 1002, 1024, 1067, 1071, 1078, 1109, 1110, 1129, 1174, 1193, 1233, 1289, 1295, 1310, 1336, 1344, 1368, 1391, 1407, 1422, 1444, 1453, 1464, 1481, 1494, 1514, 2969, 3010, 3025, 3033, 3040, 3072, 3099, 3106, 3792, 3804, 3838, 3856, 3857
Zero-point energy: 126.2 kcal/mol
Entropy at 298.15 K (vibrations below 60 cm^-1 counted as 60): 476.6 J/(mol K)
Rotational constants (GHz): 1.318, 0.621, 0.507

**OCCC[C@@H](O)[C@H](O)B(O)O, C5H13BO5**

Harmonic vibrations (cm^-1): 33, 52, 68, 110, 119, 170, 201, 232, 252, 256, 276, 306, 325, 376, 416, 436, 474, 531, 564, 591, 677, 735, 772, 790, 881, 921, 989, 1017, 1027, 1073, 1088, 1099, 1114, 1133, 1136, 1186, 1231, 1244, 1255, 1291, 1314, 1327, 1348, 1357, 1395, 1397, 1438, 1448, 1457, 1469, 1478, 1495, 1529, 2980, 3005, 3013, 3016, 3044, 3050, 3066, 3100, 3736, 3831, 3852, 3859, 3863
Zero-point energy: 126.2 kcal/mol
Entropy at 298.15 K (vibrations below 60 cm^-1 counted as 60): 473.6 J/(mol K)
Rotational constants (GHz): 1.491, 0.567, 0.547

**OCCC[C@@H](O)[C@@H](O)Br, C5H11BrO3**

Harmonic vibrations (cm^-1): 40, 83, 93, 132, 179, 261, 275, 316, 329, 352, 414, 459, 498, 533, 589, 659, 724, 804, 880, 897, 951, 1013, 1059, 1100, 1118, 1138, 1167, 1203, 1235, 1245, 1281, 1295, 1305, 1332, 1369, 1398, 1409, 1450, 1467, 1472, 1479, 1490, 1525, 2970, 3026, 3033, 3039, 3077, 3083, 3098, 3148, 3653, 3735, 3851
Zero-point energy: 105.4 kcal/mol
Entropy at 298.15 K (vibrations below 60 cm^-1 counted as 60): 426.8 J/(mol K)
Rotational constants (GHz): 2.061, 0.546, 0.491